Computed bonds broken and formed (gas phase, 298.15 K, bond dissociation enthalpies in kJ/mol, machine-learned potential, ±2 kJ/mol):

CC(C)c1nccc(C#N)n1 + hydrogen chloride (Cl) → CC(C)(Cl)c1nccc(C#N)n1 + hydrogen ([H][H]); broken C-H in CC(C)c1nccc(C#N)n1 356.9, Cl-H in hydrogen chloride (Cl) 431.1; formed C-Cl in CC(C)(Cl)c1nccc(C#N)n1 290.6, H-H in hydrogen ([H][H]) 435.4; ΔH 788.0 - 726.0 = 62.0 kJ/mol